**Bond lengths and angles (computed, gas phase, atoms numbered as in the SMILES, hydrogens last)**

C=C[C@H]1CC[C@H](c2ccc(C)cc2)CC1

| bond | length (Å) |
| --- | --- |
| C1=C2 | 1.332 |
| C2-C3 | 1.496 |
| C3-C4 | 1.531 |
| C4-C5 | 1.524 |
| C5-C6 | 1.531 |
| C6-C7 | 1.507 |
| C7:C8 | 1.397 |
| C8:C9 | 1.389 |
| C9:C10 | 1.395 |
| C10-C11 | 1.503 |
| C10:C12 | 1.392 |
| C12:C13 | 1.392 |
| C6-C14 | 1.531 |
| C14-C15 | 1.524 |
| C15-C3 | 1.531 |
| C13:C7 | 1.393 |

| angle | value (degrees) |
| --- | --- |
| C1-C2-C3 | 125.0 |
| C2-C3-C4 | 110.9 |
| C2-C3-C15 | 110.9 |
| C4-C3-C15 | 109.8 |
| C3-C4-C5 | 111.9 |
| C4-C5-C6 | 111.6 |
| C5-C6-C7 | 112.0 |
| C5-C6-C14 | 109.9 |
| C7-C6-C14 | 112.1 |
| C6-C7-C8 | 121.3 |
| C6-C7-C13 | 120.9 |
| C8-C7-C13 | 117.8 |
| C7-C8-C9 | 121.0 |
| C8-C9-C10 | 121.1 |

C#CCCN(C)/C=C/c1ccncc1

| bond | length (Å) |
| --- | --- |
| C1#C2 | 1.205 |
| C2-C3 | 1.459 |
| C3-C4 | 1.535 |
| C4-N5 | 1.447 |
| N5-C6 | 1.444 |
| N5-C7 | 1.371 |
| C7=C8 | 1.350 |
| C8-C9 | 1.458 |
| C9:C10 | 1.400 |
| C10:C11 | 1.386 |
| C11:N12 | 1.338 |
| N12:C13 | 1.335 |
| C13:C14 | 1.387 |
| C14:C9 | 1.398 |

| angle | value (degrees) |
| --- | --- |
| C1-C2-C3 | 177.3 |
| C2-C3-C4 | 111.2 |
| C3-C4-N5 | 113.3 |
| C4-N5-C6 | 116.9 |
| C4-N5-C7 | 117.2 |
| C6-N5-C7 | 118.2 |
| N5-C7-C8 | 126.6 |
| C7-C8-C9 | 123.7 |
| C8-C9-C10 | 124.2 |
| C8-C9-C14 | 119.8 |
| C10-C9-C14 | 115.9 |
| C9-C10-C11 | 119.6 |
| C10-C11-N12 | 124.4 |
| C11-N12-C13 | 115.9 |

C#CCCN(C)/C=C\c1ccncc1

| bond | length (Å) |
| --- | --- |
| C1#C2 | 1.206 |
| C2-C3 | 1.461 |
| C3-C4 | 1.533 |
| C4-N5 | 1.442 |
| N5-C6 | 1.446 |
| N5-C7 | 1.369 |
| C7=C8 | 1.353 |
| C8-C9 | 1.462 |
| C9:C10 | 1.399 |
| C10:C11 | 1.387 |
| C11:N12 | 1.337 |
| N12:C13 | 1.336 |
| C13:C14 | 1.388 |
| C14:C9 | 1.399 |

| angle | value (degrees) |
| --- | --- |
| C1-C2-C3 | 178.6 |
| C2-C3-C4 | 112.4 |
| C3-C4-N5 | 113.4 |
| C4-N5-C6 | 119.3 |
| C4-N5-C7 | 118.0 |
| C6-N5-C7 | 122.8 |
| N5-C7-C8 | 129.3 |
| C7-C8-C9 | 128.2 |
| C8-C9-C10 | 121.0 |
| C8-C9-C14 | 122.6 |
| C10-C9-C14 | 116.3 |
| C9-C10-C11 | 119.7 |
| C10-C11-N12 | 124.1 |
| C11-N12-C13 | 116.1 |

NC(=O)S[C@@H]1CCS[C@@H](C#C[C@@H]2CCCCC[C@@H](CO)C2)CCN1

| bond | length (Å) |
| --- | --- |
| N1-C2 | 1.356 |
| C2=O3 | 1.212 |
| C2-S4 | 1.787 |
| S4-C5 | 1.820 |
| C5-C6 | 1.529 |
| C6-C7 | 1.534 |
| C7-S8 | 1.808 |
| S8-C9 | 1.834 |
| C9-C10 | 1.458 |
| C10#C11 | 1.208 |
| C11-C12 | 1.466 |
| C12-C13 | 1.541 |
| C13-C14 | 1.535 |
| C14-C15 | 1.532 |
| C15-C16 | 1.525 |
| C16-C17 | 1.525 |
| C17-C18 | 1.533 |
| C18-C19 | 1.527 |
| C19-O20 | 1.414 |
| C18-C21 | 1.535 |
| C9-C22 | 1.540 |
| C22-C23 | 1.530 |
| C23-N24 | 1.464 |
| N24-C5 | 1.452 |
| C21-C12 | 1.543 |

| angle | value (degrees) |
| --- | --- |
| N1-C2-O3 | 123.9 |
| N1-C2-S4 | 112.5 |
| O3-C2-S4 | 123.5 |
| C2-S4-C5 | 98.7 |
| S4-C5-C6 | 106.7 |
| S4-C5-N24 | 109.2 |
| C6-C5-N24 | 112.6 |
| C5-C6-C7 | 113.1 |
| C6-C7-S8 | 115.3 |
| C7-S8-C9 | 104.1 |
| S8-C9-C10 | 103.2 |
| S8-C9-C22 | 113.7 |
| C10-C9-C22 | 113.0 |
| C9-C10-C11 | 174.5 |

NC(=O)S[C@@H]1CCS[C@@H](C#C[C@@H]2CCCCC[C@H](CO)C2)CCN1

| bond | length (Å) |
| --- | --- |
| N1-C2 | 1.360 |
| C2=O3 | 1.217 |
| C2-S4 | 1.776 |
| S4-C5 | 1.852 |
| C5-C6 | 1.517 |
| C6-C7 | 1.525 |
| C7-S8 | 1.810 |
| S8-C9 | 1.849 |
| C9-C10 | 1.454 |
| C10#C11 | 1.209 |
| C11-C12 | 1.467 |
| C12-C13 | 1.537 |
| C13-C14 | 1.529 |
| C14-C15 | 1.544 |
| C15-C16 | 1.530 |
| C16-C17 | 1.525 |
| C17-C18 | 1.531 |
| C18-C19 | 1.519 |
| C19-O20 | 1.422 |
| C18-C21 | 1.544 |
| C9-C22 | 1.536 |
| C22-C23 | 1.523 |
| C23-N24 | 1.455 |
| N24-C5 | 1.435 |
| C21-C12 | 1.539 |

| angle | value (degrees) |
| --- | --- |
| N1-C2-O3 | 122.9 |
| N1-C2-S4 | 113.5 |
| O3-C2-S4 | 123.6 |
| C2-S4-C5 | 98.9 |
| S4-C5-C6 | 111.4 |
| S4-C5-N24 | 106.7 |
| C6-C5-N24 | 112.6 |
| C5-C6-C7 | 112.4 |
| C6-C7-S8 | 118.1 |
| C7-S8-C9 | 106.2 |
| S8-C9-C10 | 112.4 |
| S8-C9-C22 | 114.1 |
| C10-C9-C22 | 112.7 |
| C9-C10-C11 | 176.2 |